Calculated conformers (gas phase, atoms numbered as in the SMILES, hydrogens last, ±0.004 eV):

C#CCCC(=O)C[C@H](O)[SiH3]:

conformer	shape	energy above the lowest (eV)
1	C2-C3-C4-C5 -179°; C3-C4-C5-O6 1°; C4-C5-C7-C8 -177°; C5-C7-C8-O9 -62°; C7-C8-O9-H19 65°; hydrogen bond O9-H···O6 2.13 Å	0.000
2	C2-C3-C4-C5 -64°; C3-C4-C5-O6 -68°; C4-C5-C7-C8 -175°; C5-C7-C8-O9 -62°; C7-C8-O9-H19 65°; hydrogen bond O9-H···O6 2.14 Å	0.020
3	C2-C3-C4-C5 -67°; C3-C4-C5-O6 -37°; C4-C5-C7-C8 177°; C5-C7-C8-O9 -60°; C7-C8-O9-H19 66°; hydrogen bond O9-H···O6 2.15 Å	0.022
4	C2-C3-C4-C5 65°; C3-C4-C5-O6 59°; C4-C5-C7-C8 -178°; C5-C7-C8-O9 -61°; C7-C8-O9-H19 63°; hydrogen bond O9-H···O6 2.12 Å	0.031
5	C2-C3-C4-C5 -180°; C3-C4-C5-O6 -7°; C4-C5-C7-C8 167°; C5-C7-C8-O9 62°; C7-C8-O9-H19 -61°; hydrogen bond O9-H···O6 2.09 Å	0.057

C[Si](C)(C)[C@H](CO)c1cnnc2c(C(=O)O)cccc12:

conformer	shape	energy above the lowest (eV)
1	C1-Si2-C5-C6 -160°; Si2-C5-C6-O7 -47°; C5-C6-O7-H33 -178°; Si2-C5-C8-C9 87°; C12-C13-C14-O15 180°; hydrogen bond O16-H···N11 1.70 Å	0.000
2	C1-Si2-C5-C6 158°; Si2-C5-C6-O7 58°; C5-C6-O7-H33 176°; Si2-C5-C8-C9 84°; C12-C13-C14-O15 -180°; hydrogen bond O16-H···N11 1.71 Å	0.037
3	C1-Si2-C5-C6 175°; Si2-C5-C6-O7 174°; C5-C6-O7-H33 177°; Si2-C5-C8-C9 84°; C12-C13-C14-O15 -180°; hydrogen bond O16-H···N11 1.71 Å	0.038
4	C1-Si2-C5-C6 -166°; Si2-C5-C6-O7 -30°; C5-C6-O7-H33 176°; Si2-C5-C8-C9 -94°; C12-C13-C14-O15 -179°; hydrogen bond O16-H···N11 1.70 Å	0.075

Cc1cc(NO/C=N\O[C@H](NO)c2ncncn2)c(C)s1:

conformer	shape	energy above the lowest (eV)
1	C3-C4-N5-O6 -43°; C4-N5-O6-C7 112°; N5-O6-C7-N8 -156°; C7-N8-O9-C10 161°; N8-O9-C10-N11 -64°; hydrogen bond O12-H···N18 2.12 Å	0.000
2	C3-C4-N5-O6 -101°; C4-N5-O6-C7 -130°; N5-O6-C7-N8 179°; C7-N8-O9-C10 175°; N8-O9-C10-N11 -67°; hydrogen bond O12-H···N18 2.17 Å	0.038
3	C3-C4-N5-O6 103°; C4-N5-O6-C7 -67°; N5-O6-C7-N8 -37°; C7-N8-O9-C10 -171°; N8-O9-C10-N11 -62°; hydrogen bond N5-H···O9 1.94 Å	0.066
4	C3-C4-N5-O6 66°; C4-N5-O6-C7 -120°; N5-O6-C7-N8 178°; C7-N8-O9-C10 174°; N8-O9-C10-N11 -80°	0.087
5	C3-C4-N5-O6 -116°; C4-N5-O6-C7 -127°; N5-O6-C7-N8 168°; C7-N8-O9-C10 -168°; N8-O9-C10-N11 179°	0.123

CN(CC(=O)O)C(=O)CF:

conformer	shape	energy above the lowest (eV)
1	C1-N2-C3-C4 -90°; N2-C3-C4-O5 115°; C3-C4-O6-H16 1°; C1-N2-C7-O8 165°; N2-C7-C9-F10 -40°; hydrogen bond O6-H···O8 1.78 Å	0.000
2	C1-N2-C3-C4 80°; N2-C3-C4-O5 -5°; C3-C4-O6-H16 180°; C1-N2-C7-O8 -162°; N2-C7-C9-F10 46°	0.002
3	C1-N2-C3-C4 -79°; N2-C3-C4-O5 -18°; C3-C4-O6-H16 177°; C1-N2-C7-O8 -6°; N2-C7-C9-F10 46°	0.039
4	C1-N2-C3-C4 -77°; N2-C3-C4-O5 5°; C3-C4-O6-H16 180°; C1-N2-C7-O8 165°; N2-C7-C9-F10 -176°	0.066

CS/C=C/[C@H]1C[C@H]1C:

conformer	shape	energy above the lowest (eV)
1	C1-S2-C3-C4 137°; C3-C4-C5-C6 150°	0.000
2	C1-S2-C3-C4 -146°; C3-C4-C5-C6 15°	0.019
3	C1-S2-C3-C4 151°; C3-C4-C5-C6 28°	0.029
4	C1-S2-C3-C4 -148°; C3-C4-C5-C6 -129°	0.084

CS/C=C/[C@H]1C[C@@H]1C:

conformer	shape	energy above the lowest (eV)
1	C1-S2-C3-C4 -138°; C3-C4-C5-C6 144°	0.000
2	C1-S2-C3-C4 142°; C3-C4-C5-C6 -88°	0.053
3	C1-S2-C3-C4 -144°; C3-C4-C5-C6 -98°	0.058
4	C1-S2-C3-C4 179°; C3-C4-C5-C6 -36°	0.106